Isomers, computed (gas phase, 298.15 K):

**C10H12O3 (±1 kJ/mol)**

isomer: enthalpy above the lowest of these (kJ/mol)
- C#C[C@H]1CCC(=O)[C@H](C(=O)OC)C1: 0.0
- C#C[C@H]1CCC(=O)[C@@H](C(=O)OC)C1: 3.7

**C8H8N2O (±2 kJ/mol)**

- C=Cc1ccnc(C(N)=O)c1: 0.0
- C=Cc1ccc(C(N)=O)cn1: 15.1
- Nc1ccc2c(O)c[nH]c2c1: 20.3
- C=Cc1ncccc1C(N)=O: 27.1
- CC(=O)c1ccc(CC#N)[nH]1: 32.8
- N#Cc1cccc(NCO)c1: 51.2
- COc1ccc2cn[nH]c2c1: 93.1
- O/C=C\C=N\c1ccncc1: 94.8
- C=Cc1cnc(C(C)=O)nc1: 99.0
- O=C[C@H]1N[C@@H]1c1ccncc1: 156.2
- C=CO[C@H](/C=C\C#N)CC#N: 215.9
- C#CC[C@](O)(C#N)CCC#N: 240.5

**C10H12OS (±0.9 kJ/mol)**

- CC(=O)C/C=C(/C)c1cccs1: 0.0
- CC(=O)C/C=C(\C)c1cccs1: 2.8

**C13H23NO2 (±3 kJ/mol)**

- O=C(OC1CCCCC1)[C@H]1CCCCNC1: 0.0
- CCOCC(C)(C)[C@H]1CCCO[C@H](C#N)C1: 138.8

**C9H9F3O2 (±1 kJ/mol)**

- C=C/C=C(\C(=O)CC(C)=O)C(F)(F)F: 0.0
- C=C/C=C(/C(=O)CC(C)=O)C(F)(F)F: 5.8

**C5H12O3 (±0.8 kJ/mol)**

- C[C@H](O)[C@@H](O)CCO: 0.0
- C[C@H](O)[C@H](O)CCO: 0.7

**C13H17NOS2 (±1.1 kJ/mol)**

- O=C(Nc1ccsc1)[C@H]1CS[C@@H]2CCCC[C@H]21: 0.0
- O=C(Nc1ccsc1)[C@H]1CS[C@H]2CCCC[C@@H]21: 3.2
- O=C(Nc1ccsc1)[C@H]1CS[C@@H]2CCCC[C@@H]21: 5.2
- O=C(Nc1ccsc1)[C@H]1CS[C@H]2CCCC[C@H]21: 7.7

**C3H2BrFO (±1.2 kJ/mol)**

- O=C=C(Br)CF: 0.0
- O=C=C(F)CBr: 30.0